Effects of one substituent (computed, isolated molecules, 298.15 K, ±2 kJ/mol):

Bond dissociation enthalpy:

substituent: molecule; product; bond dissociation enthalpy (kJ/mol)
methyl: CCC(=O)Nc1cccc(OC)c1; CCC([NH])=O + COc1c[c]ccc1; 461.1
H: COc1cccc(NC(C)=O)c1; COc1c[c]ccc1 + CC([NH])=O; 461.2
ethyl: CCCC(=O)Nc1cccc(OC)c1; CCCC([NH])=O + COc1c[c]ccc1; 463.3
tert-butyl: COc1cccc(NC(=O)CC(C)(C)C)c1; COc1c[c]ccc1 + CC(C)(C)CC([NH])=O; 463.9
isopropyl: COc1cccc(NC(=O)CC(C)C)c1; COc1c[c]ccc1 + CC(C)CC([NH])=O; 464.1
hydroxy: COc1cccc(NC(=O)CO)c1; COc1c[c]ccc1 + [NH]C(=O)CO; 466.4
hydroxymethyl: COc1cccc(NC(=O)CCO)c1; COc1c[c]ccc1 + [NH]C(=O)CCO; 467.0
aminomethyl: COc1cccc(NC(=O)CCN)c1; COc1c[c]ccc1 + [NH]C(=O)CCN; 467.1
cyclopropyl: COc1cccc(NC(=O)CC2CC2)c1; COc1c[c]ccc1 + [NH]C(=O)CC1CC1; 467.3
trifluoromethyl: COc1cccc(NC(=O)CC(F)(F)F)c1; COc1c[c]ccc1 + [NH]C(=O)CC(F)(F)F; 468.7
acetoxy: COc1cccc(NC(=O)COC(C)=O)c1; COc1c[c]ccc1 + CC(=O)OCC([NH])=O; 468.8
phenyl: COc1cccc(NC(=O)Cc2ccccc2)c1; COc1c[c]ccc1 + [NH]C(=O)Cc1ccccc1; 469.6
vinyl: C=CCC(=O)Nc1cccc(OC)c1; C=CCC([NH])=O + COc1c[c]ccc1; 470.6
mercapto: COc1cccc(NC(=O)CS)c1; COc1c[c]ccc1 + [NH]C(=O)CS; 471.2
methylthio: COc1cccc(NC(=O)CSC)c1; COc1c[c]ccc1 + CSCC([NH])=O; 471.5
amino: COc1cccc(NC(=O)CN)c1; COc1c[c]ccc1 + [NH]C(=O)CN; 472.7
bromo: COc1cccc(NC(=O)CBr)c1; COc1c[c]ccc1 + [NH]C(=O)CBr; 472.8
formyl: COc1cccc(NC(=O)CC=O)c1; COc1c[c]ccc1 + [NH]C(=O)CC=O; 473.2
acetyl: COc1cccc(NC(=O)CC(C)=O)c1; COc1c[c]ccc1 + CC(=O)CC([NH])=O; 473.8
carbamoyl: COc1cccc(NC(=O)CC(N)=O)c1; COc1c[c]ccc1 + [NH]C(=O)CC(N)=O; 474.2
acetamido: COc1cccc(NC(=O)CNC(C)=O)c1; COc1c[c]ccc1 + CC(=O)NCC([NH])=O; 474.2
carboxy: COc1cccc(NC(=O)CC(=O)O)c1; COc1c[c]ccc1 + [NH]C(=O)CC(=O)O; 474.4
methoxycarbonyl: COC(=O)CC(=O)Nc1cccc(OC)c1; COC(=O)CC([NH])=O + COc1c[c]ccc1; 475.0
nitro: COc1cccc(NC(=O)C[N+](=O)[O-])c1; COc1c[c]ccc1 + [NH]C(=O)C[N+](=O)[O-]; 475.2
ethynyl: C#CCC(=O)Nc1cccc(OC)c1; C#CCC([NH])=O + COc1c[c]ccc1; 475.4
methylsulfonyl: COc1cccc(NC(=O)CS(C)(=O)=O)c1; COc1c[c]ccc1 + CS(=O)(=O)CC([NH])=O; 475.9
chloro: COc1cccc(NC(=O)CCl)c1; COc1c[c]ccc1 + [NH]C(=O)CCl; 475.9
cyano: COc1cccc(NC(=O)CC#N)c1; COc1c[c]ccc1 + N#CCC([NH])=O; 476.2
methoxy: COCC(=O)Nc1cccc(OC)c1; COCC([NH])=O + COc1c[c]ccc1; 479.6
fluoro: COc1cccc(NC(=O)CF)c1; COc1c[c]ccc1 + [NH]C(=O)CF; 481.2
dimethylamino: COc1cccc(NC(=O)CN(C)C)c1; COc1c[c]ccc1 + CN(C)CC([NH])=O; 482.7

methylsulfonyl: C[Si](C)(C)CC(=O)C(O)S(C)(=O)=O; C[Si](C)(C)[CH]C(=O)C(O)S(C)(=O)=O + [H]; 396.6
4-fluorophenyl: C[Si](C)(C)CC(=O)C(O)c1ccc(F)cc1; C[Si](C)(C)[CH]C(=O)C(O)c1ccc(F)cc1 + [H]; 397.7
H: C[Si](C)(C)CC(=O)CO; C[Si](C)(C)[CH]C(=O)CO + [H]; 398.5
carboxy: C[Si](C)(C)CC(=O)C(O)C(=O)O; C[Si](C)(C)[CH]C(=O)C(O)C(=O)O + [H]; 399.1
4-cyanophenyl: C[Si](C)(C)CC(=O)C(O)c1ccc(C#N)cc1; C[Si](C)(C)[CH]C(=O)C(O)c1ccc(C#N)cc1 + [H]; 399.8
4-methoxyphenyl: COc1ccc(C(O)C(=O)C[Si](C)(C)C)cc1; COc1ccc(C(O)C(=O)[CH][Si](C)(C)C)cc1 + [H]; 400.1

Deprotonation enthalpy:

substituent: molecule; product; deprotonation enthalpy (kJ/mol)
methylsulfonyl: CS(=O)(=O)CC(O)C[N+](=O)[O-]; CS(=O)(=O)CC([O-])C[N+](=O)[O-]; 1435.3
nitro: O=[N+]([O-])CC(O)C[N+](=O)[O-]; O=[N+]([O-])CC([O-])C[N+](=O)[O-]; 1440.6
carbamoyl: NC(=O)CC(O)C[N+](=O)[O-]; NC(=O)CC([O-])C[N+](=O)[O-]; 1440.7
cyano: N#CCC(O)C[N+](=O)[O-]; N#CCC([O-])C[N+](=O)[O-]; 1450.6
hydroxymethyl: O=[N+]([O-])CC(O)CCO; O=[N+]([O-])CC([O-])CCO; 1454.2
bromo: O=[N+]([O-])CC(O)CBr; O=[N+]([O-])CC([O-])CBr; 1461.5
hydroxy: O=[N+]([O-])CC(O)CO; O=[N+]([O-])CC([O-])CO; 1464.3
acetamido: CC(=O)NCC(O)C[N+](=O)[O-]; CC(=O)NCC([O-])C[N+](=O)[O-]; 1465.6
formyl: O=CCC(O)C[N+](=O)[O-]; O=CCC([O-])C[N+](=O)[O-]; 1465.7
trifluoromethyl: O=[N+]([O-])CC(O)CC(F)(F)F; O=[N+]([O-])CC([O-])CC(F)(F)F; 1466.0
chloro: O=[N+]([O-])CC(O)CCl; O=[N+]([O-])CC([O-])CCl; 1469.0
acetoxy: CC(=O)OCC(O)C[N+](=O)[O-]; CC(=O)OCC([O-])C[N+](=O)[O-]; 1471.5
acetyl: CC(=O)CC(O)C[N+](=O)[O-]; CC(=O)CC([O-])C[N+](=O)[O-]; 1474.1
methylthio: CSCC(O)C[N+](=O)[O-]; CSCC([O-])C[N+](=O)[O-]; 1475.2
carboxy: O=C(O)CC(O)C[N+](=O)[O-]; O=C(O)CC([O-])C[N+](=O)[O-]; 1480.7
fluoro: O=[N+]([O-])CC(O)CF; O=[N+]([O-])CC([O-])CF; 1480.8
phenyl: O=[N+]([O-])CC(O)Cc1ccccc1; O=[N+]([O-])CC([O-])Cc1ccccc1; 1482.2
methoxycarbonyl: COC(=O)CC(O)C[N+](=O)[O-]; COC(=O)CC([O-])C[N+](=O)[O-]; 1483.3
benzyl: O=[N+]([O-])CC(O)CCc1ccccc1; O=[N+]([O-])CC([O-])CCc1ccccc1; 1487.3
tert-butyl: CC(C)(C)CC(O)C[N+](=O)[O-]; CC(C)(C)CC([O-])C[N+](=O)[O-]; 1487.4
amino: NCC(O)C[N+](=O)[O-]; NCC([O-])C[N+](=O)[O-]; 1487.8
ethynyl: C#CCC(O)C[N+](=O)[O-]; C#CCC([O-])C[N+](=O)[O-]; 1488.8
vinyl: C=CCC(O)C[N+](=O)[O-]; C=CCC([O-])C[N+](=O)[O-]; 1489.2
aminomethyl: NCCC(O)C[N+](=O)[O-]; NCCC([O-])C[N+](=O)[O-]; 1490.8
methoxy: COCC(O)C[N+](=O)[O-]; COCC([O-])C[N+](=O)[O-]; 1494.7
isopropyl: CC(C)CC(O)C[N+](=O)[O-]; CC(C)CC([O-])C[N+](=O)[O-]; 1495.0
dimethylamino: CN(C)CC(O)C[N+](=O)[O-]; CN(C)CC([O-])C[N+](=O)[O-]; 1495.9
cyclopropyl: O=[N+]([O-])CC(O)CC1CC1; O=[N+]([O-])CC([O-])CC1CC1; 1496.4
ethyl: CCCC(O)C[N+](=O)[O-]; CCCC([O-])C[N+](=O)[O-]; 1498.3
methyl: CCC(O)C[N+](=O)[O-]; CCC([O-])C[N+](=O)[O-]; 1499.8
H: CC(O)C[N+](=O)[O-]; CC([O-])C[N+](=O)[O-]; 1504.5